Bond dissociation enthalpy by substituent (computed, gas phase, 298.15 K, ±0.4 kcal/mol):

substituent  molecule    product                bond dissociation enthalpy (kcal/mol)
cyano        N#CCCCCl    [CH2]C#N + [CH2]CCl    83.2
mercapto     SCCCCl      [CH2]S + [CH2]CCl      83.7
cyclopropyl  ClCCCC1CC1  [CH2]CCl + [CH2]C1CC1  86.8
aminomethyl  NCCCCCl     [CH2]CN + [CH2]CCl     89.5
H            CCCCl       [CH3] + [CH2]CCl       89.6

substituent      molecule                product                         bond dissociation enthalpy (kcal/mol)
vinyl            C=CCC(Br)N=O            [CH2]C=C + O=N[CH]Br            46.9
4-cyanophenyl    N#Cc1ccc(CC(Br)N=O)cc1  [CH2]c1ccc(C#N)cc1 + O=N[CH]Br  48.3
4-methylphenyl   Cc1ccc(CC(Br)N=O)cc1    [CH2]c1ccc(C)cc1 + O=N[CH]Br    49.6
trifluoromethyl  O=NC(Br)CC(F)(F)F       O=N[CH]Br + [CH2]C(F)(F)F       60.7
H                CC(Br)N=O               [CH3] + O=N[CH]Br               62.0

substituent     molecule                product                         bond dissociation enthalpy (kcal/mol)
2-thienyl       C#CCC(Cc1cccs1)N=O      C#CC[CH]N=O + [CH2]c1cccs1      46.4
trimethylsilyl  C#CCC(C[Si](C)(C)C)N=O  C#CC[CH]N=O + [CH2][Si](C)(C)C  57.9
cyclobutyl      C#CCC(CC1CCC1)N=O       C#CC[CH]N=O + [CH2]C1CCC1       60.0
H               C#CCC(C)N=O             C#CC[CH]N=O + [CH3]             61.0
difluoromethyl  C#CCC(CC(F)F)N=O        C#CC[CH]N=O + [CH2]C(F)F        61.1